**Reaction thermochemistry (computed, gas phase, 298.15 K, ±3 to 6 kJ/mol)**

reaction: type | reaction enthalpy (kJ/mol) | ΔG (kJ/mol)
CC(C)C1CCCC1S + ClCl -> CC(C)C1C(S)CCC1Cl + Cl: chlorination of a saturated carbon | -131 | -127
CC(C)C1CCCC1S + ClCl -> CC(C)(Cl)C1CCCC1S + Cl: chlorination of a saturated carbon | -140 | -136
CC(C)C1CCCC1S + C -> CC + CCC1CCCC1S: exchange of groups with methane | 16 | 8
Cc1ncc(NS(=O)(=O)C2CCCCCC2)cc1Oc1nnn[nH]1 + O[N+](=O)[O-] -> Cc1ncc(NS(=O)(=O)C2CCCCCC2)c([N+](=O)[O-])c1Oc1nnn[nH]1 + O: nitration of the aromatic ring with nitric acid | -92 | -82
Cc1ncc(NS(=O)(=O)C2CCCCCC2)cc1Oc1nnn[nH]1 + O[N+](=O)[O-] -> Cc1nc([N+](=O)[O-])c(NS(=O)(=O)C2CCCCCC2)cc1Oc1nnn[nH]1 + O: nitration of the aromatic ring with nitric acid | -111 | -102
Cc1ncc(NS(=O)(=O)C2CCCCCC2)cc1Oc1nnn[nH]1 + ClCl -> O=S(=O)(Nc1cnc(CCl)c(Oc2nnn[nH]2)c1)C1CCCCCC1 + Cl: chlorination of a saturated carbon | -101 | -96
Cc1ncc(NS(=O)(=O)C2CCCCCC2)cc1Oc1nnn[nH]1 + ClCl -> Cc1ncc(NS(=O)(=O)C2CCCCCC2)c(Cl)c1Oc1nnn[nH]1 + Cl: chlorination of the aromatic ring | -111 | -107